**Effects of one substituent (computed, gas phase, 298.15 K, machine-learned potential, ±3 kJ/mol)**

**Bond dissociation enthalpy**

| substituent | molecule | product | bond dissociation enthalpy (kJ/mol) |
| --- | --- | --- | --- |
| dimethylamino | CN(C)c1cccc2cc(S(C)(=O)=O)[nH]c12 | CN(C)c1[c]ccc2cc(S(C)(=O)=O)[nH]c12 + [H] | 472 |
| hydroxymethyl | CS(=O)(=O)c1cc2cccc(CO)c2[nH]1 | CS(=O)(=O)c1cc2cc[c]c(CO)c2[nH]1 + [H] | 473 |
| mercapto | CS(=O)(=O)c1cc2cccc(S)c2[nH]1 | CS(=O)(=O)c1cc2cc[c]c(S)c2[nH]1 + [H] | 477 |
| bromo | CS(=O)(=O)c1cc2cccc(Br)c2[nH]1 | CS(=O)(=O)c1cc2cc[c]c(Br)c2[nH]1 + [H] | 479 |
| trifluoromethyl | CS(=O)(=O)c1cc2cccc(C(F)(F)F)c2[nH]1 | CS(=O)(=O)c1cc2cc[c]c(C(F)(F)F)c2[nH]1 + [H] | 479 |

**Hydrolysis of the C(=O)-N bond with O**

| substituent | molecule | product | reaction enthalpy (kJ/mol) |
| --- | --- | --- | --- |
| isopropyl | C#Cc1cccc(NC(=O)CC(C)C)c1 | C#Cc1cccc(N)c1 + CC(C)CC(=O)O | 7 |
| mercapto | C#Cc1cccc(NC(=O)CS)c1 | C#Cc1cccc(N)c1 + O=C(O)CS | 19 |
| methoxycarbonyl | C#Cc1cccc(NC(=O)CC(=O)OC)c1 | C#Cc1cccc(N)c1 + COC(=O)CC(=O)O | 21 |
| ethynyl | C#CCC(=O)Nc1cccc(C#C)c1 | C#CCC(=O)O + C#Cc1cccc(N)c1 | 22 |
| bromo | C#Cc1cccc(NC(=O)CBr)c1 | C#Cc1cccc(N)c1 + O=C(O)CBr | 23 |

**Proton affinity**

| substituent | molecule | product | proton affinity (kJ/mol) |
| --- | --- | --- | --- |
| ethyl | CCCC(=O)OCSC | CCCC(=[OH+])OCSC | 843 |
| methyl | CCC(=O)OCSC | CCC(=[OH+])OCSC | 843 |
| tert-butyl | CSCOC(=O)CC(C)(C)C | CSCOC(=[OH+])CC(C)(C)C | 853 |
| acetoxy | CSCOC(=O)COC(C)=O | CSCOC(=[OH+])COC(C)=O | 858 |
| methoxy | COCC(=O)OCSC | COCC(=[OH+])OCSC | 865 |